Electron affinities of radicals, calculated (isolated molecules, 298.15 K, machine-learned potential, ±0.4 kcal/mol)

radical: anion | electron affinity (kcal/mol)
- [O]N=Cc1ccncc1: [O-]N=Cc1ccncc1 | 51.5
- [CH2]C(=O)NC=O: [CH2-]C(=O)NC=O | 55.0
- [CH2]S(=O)C=O: [CH2-]S(=O)C=O | 53.6